Distorted molecules: calculated positions (Å) and forces (eV/Å, ±0.009); atoms in the order of the SMILES, hydrogens last

## C=Cc1ccc([SiH3])o1

Energy above the relaxed shape: 1.550 eV

16
positions, forces
C -2.365 1.241 -1.142 -7.817 1.146 -5.898
C -1.850 0.146 -1.469 3.116 -3.904 0.109
C -0.695 -0.348 -0.788 3.541 -1.966 0.316
C 0.175 -1.456 -0.898 -2.337 -0.776 -1.430
C 1.199 -1.401 0.083 -2.124 3.382 -0.049
C 0.972 -0.123 0.736 0.094 -3.055 -2.257
Si 1.909 0.637 2.100 0.353 -0.104 -0.039
O -0.122 0.441 0.132 -0.061 1.266 1.608
H -2.136 1.921 -0.532 2.373 4.680 5.098
H -3.337 1.569 -1.774 2.214 -0.758 1.457
H -2.205 -0.469 -2.229 -0.721 -0.834 -1.099
H -0.079 -2.268 -1.638 0.681 0.835 1.078
H 1.935 -2.144 0.177 0.887 -0.423 0.540
H 3.000 -0.362 2.353 -0.323 0.406 0.080
H 0.991 0.795 3.227 0.071 0.100 0.352
H 2.457 1.943 1.689 0.053 0.005 0.134

## N#CC[C@H]1C[C@H]1/C=C\OC(F)(F)F

Energy above the relaxed shape: 0.243 eV

21
positions, forces
N -1.816 -2.635 1.786 -0.791 -0.203 1.176
C -1.166 -2.626 0.843 0.604 0.560 -0.805
C -0.389 -2.463 -0.363 -0.551 -1.130 -1.829
C -0.739 -1.269 -1.252 0.794 -1.092 0.189
C -1.966 -0.523 -1.056 -1.847 1.162 -0.474
C -0.659 0.144 -0.737 0.213 -0.165 0.203
C -0.284 0.423 0.651 -0.137 -0.131 -0.522
C 0.611 1.317 1.008 0.064 -0.110 0.969
O 1.286 2.030 0.071 1.615 1.435 -0.002
C 2.421 2.679 0.543 -0.841 -0.146 -1.648
F 2.164 3.516 1.547 0.136 -0.331 -0.395
F 3.346 1.815 0.934 -0.067 0.174 0.174
F 2.893 3.364 -0.512 -0.206 -0.299 1.029
H -0.576 -3.386 -0.986 0.217 0.782 0.626
H 0.657 -2.457 -0.155 0.746 -0.022 0.397
H -0.413 -1.410 -2.277 0.035 -0.007 0.189
H -2.529 -0.163 -1.927 0.403 -0.221 0.402
H -2.615 -0.758 -0.221 0.197 -0.101 0.036
H -0.255 0.838 -1.438 -0.015 0.372 -0.405
H -0.742 -0.100 1.445 -0.595 -0.470 0.663
H 0.835 1.552 2.038 0.027 -0.061 0.028

## N#CC#CCc1ccc(C(F)(F)F)cc1

Energy above the relaxed shape: 7.691 eV

21
positions, forces
N -4.036 1.634 -4.178 4.640 0.141 4.134
C -3.171 1.715 -3.295 -6.744 -0.262 -6.274
C -2.520 1.999 -2.182 0.304 -0.246 -0.106
C -1.729 2.026 -1.297 3.988 0.491 3.827
C -0.598 2.082 -0.169 -1.933 5.078 -5.229
C -0.056 0.837 0.109 0.720 -1.617 -0.183
C -0.702 0.091 1.093 1.486 0.419 -1.076
C -0.060 -1.098 1.444 -17.476 2.543 9.798
C 0.925 -1.329 0.938 26.316 -6.262 -12.631
C 1.803 -2.698 1.173 -4.300 0.375 5.635
F 2.404 -2.680 2.366 2.926 2.382 1.050
F 0.834 -3.552 1.667 -1.442 -1.730 -2.711
F 2.640 -3.264 0.396 0.022 -0.004 -2.224
C 1.936 -0.525 -0.015 -9.109 3.265 -0.448
C 1.128 0.574 -0.692 -0.225 -7.236 8.433
H 0.208 2.859 -0.525 -1.548 -1.469 0.308
H -1.054 2.577 0.603 -1.159 0.907 2.218
H -1.578 0.383 1.618 -0.519 0.668 0.007
H -0.407 -1.845 2.190 -0.436 0.848 -0.629
H 2.672 -0.798 -0.659 2.706 -1.793 -0.620
H 1.649 1.203 -1.227 1.786 3.500 -3.277

## CC(=O)N/C(Cc1ccc(Cl)cc1)=N\O

Energy above the relaxed shape: 0.694 eV

26
positions, forces
C -0.251 0.274 3.402 0.004 -0.021 0.012
C -0.668 -0.351 2.096 0.019 0.018 0.015
O -1.765 -0.189 1.607 -0.021 -0.005 -0.006
N 0.329 -1.103 1.508 0.016 -0.025 -0.010
C 0.294 -1.754 0.284 -0.007 0.017 0.012
C -0.697 -1.389 -0.776 -0.050 0.008 0.003
C -0.446 0.003 -1.310 -0.002 0.444 -0.139
C -1.417 0.996 -1.221 -0.815 2.310 -0.401
C -1.271 2.364 -1.718 7.975 -8.178 -0.712
C 0.043 2.548 -2.316 -2.336 0.721 0.728
Cl 0.350 4.136 -2.941 0.244 0.160 -0.150
C 1.029 1.576 -2.413 -0.368 0.017 0.149
C 0.777 0.308 -1.908 0.003 -0.051 0.018
N 1.181 -2.629 -0.027 0.018 -0.008 0.003
O 2.082 -2.821 1.048 -0.011 0.004 0.001
H 0.262 -0.443 4.042 -0.007 0.007 -0.010
H 0.430 1.100 3.204 0.005 0.010 -0.004
H -1.134 0.651 3.905 -0.003 0.002 0.008
H 1.153 -1.296 2.055 -0.014 0.008 -0.007
H -1.708 -1.460 -0.386 0.014 0.001 -0.008
H -0.567 -2.123 -1.571 -0.006 0.014 0.008
H -2.358 0.777 -0.739 -0.016 -0.221 0.074
H -1.933 3.043 -1.656 -4.594 4.727 0.421
H 1.976 1.813 -2.878 -0.059 0.052 0.005
H 1.541 -0.457 -1.977 0.005 -0.005 -0.003
H 2.680 -3.481 0.693 0.006 -0.002 -0.005